Weakest bonds of unstable molecules (calculated, gas phase, 298.15 K, machine-learned potential, ±0.6 kcal/mol)

molecule	weakest bond	bond dissociation enthalpy (kcal/mol)
Cc1ccc(C(C)O[N+](=O)[O-])cc1	N-O	42.7
O=[N+]([O-])N1CCN(C(F)(F)F)CC1	N-N	47.9
O=[N+]([O-])OC1CC(CO)CO1	N-O	38.9
CS(=O)(=O)N1CCN([N+](=O)[O-])CC1	N-N	47.9